Bond dissociation enthalpies (calculated, isolated molecules, 298.15 K, some bonds left out, from a machine-learned potential, ±0.5 kcal/mol)

N#Cc1ccc(C=CCB(O)O)cc1

bond: radicals formed; bond dissociation enthalpy (kcal/mol)
B-O: N#Cc1ccc(C=CC[B]O)cc1 + [OH]; 149.3
C-C: [C]#N + OB(O)CC=Cc1cc[c]cc1; 134.3
C-C: N#Cc1cc[c]cc1 + [CH]=CCB(O)O; 117.1
C-H: N#Cc1[c]cc(C=CCB(O)O)cc1 + [H]; 115.2
O-H: N#Cc1ccc(C=CCB([O])O)cc1 + [H]; 113.6
C-H: N#Cc1c[c]c(C=CCB(O)O)cc1 + [H]; 112.5
C-H: N#Cc1ccc(C=[C]CB(O)O)cc1 + [H]; 106.9
C-H: N#Cc1ccc([C]=CCB(O)O)cc1 + [H]; 103.3
C-C: [CH]=Cc1ccc(C#N)cc1 + [CH2]B(O)O; 97.9
C-B: [CH2]C=Cc1ccc(C#N)cc1 + O[B]O; 85.1
C-H: N#Cc1ccc(C=C[CH]B(O)O)cc1 + [H]; 78.7

N#Cc1ccc(C=CCS)cc1

C-C: [C]#N + SCC=Cc1cc[c]cc1; 134.2
C-C: N#Cc1cc[c]cc1 + [CH]=CCS; 117.6
C-H: N#Cc1[c]cc(C=CCS)cc1 + [H]; 114.4
C-H: N#Cc1c[c]c(C=CCS)cc1 + [H]; 112.7
C-H: N#Cc1ccc(C=[C]CS)cc1 + [H]; 109.6
C-H: N#Cc1ccc([C]=CCS)cc1 + [H]; 103.4
C-C: [CH]=Cc1ccc(C#N)cc1 + [CH2]S; 95.3
S-H: N#Cc1ccc(C=CC[S])cc1 + [H]; 87.8
C-H: N#Cc1ccc(C=C[CH]S)cc1 + [H]; 78.0
C-S: [CH2]C=Cc1ccc(C#N)cc1 + [SH]; 55.6

N#Cc1ccc(C=CC[SiH3])cc1

C-C: [C]#N + [SiH3]CC=Cc1cc[c]cc1; 134.5
C-C: N#Cc1cc[c]cc1 + [CH]=CC[SiH3]; 117.8
C-H: N#Cc1[c]cc(C=CC[SiH3])cc1 + [H]; 114.3
C-H: N#Cc1c[c]c(C=CC[SiH3])cc1 + [H]; 112.5
C-H: N#Cc1ccc(C=[C]C[SiH3])cc1 + [H]; 106.8
C-H: N#Cc1ccc([C]=CC[SiH3])cc1 + [H]; 103.3
C-C: [CH]=Cc1ccc(C#N)cc1 + [CH2][SiH3]; 99.6
Si-H: N#Cc1ccc(C=CC[SiH2])cc1 + [H]; 91.9
C-H: N#Cc1ccc(C=C[CH][SiH3])cc1 + [H]; 82.0
C-Si: [CH2]C=Cc1ccc(C#N)cc1 + [SiH3]; 67.6

N#Cc1ccc(CC=CC(F)F)cc1

C-C: [C]#N + FC(F)C=CCc1cc[c]cc1; 133.8
C-H: N#Cc1[c]cc(CC=CC(F)F)cc1 + [H]; 114.6
C-H: N#Cc1c[c]c(CC=CC(F)F)cc1 + [H]; 113.5
C-H: N#Cc1ccc(CC=[C]C(F)F)cc1 + [H]; 112.9
C-H: N#Cc1ccc(C[C]=CC(F)F)cc1 + [H]; 108.9
C-F: N#Cc1ccc(CC=C[CH]F)cc1 + [F]; 105.6
C-C: [CH]=CCc1ccc(C#N)cc1 + F[CH]F; 105.5
C-H: N#Cc1ccc(CC=C[C](F)F)cc1 + [H]; 91.4
C-C: N#Cc1cc[c]cc1 + [CH2]C=CC(F)F; 89.2
C-C: [CH2]c1ccc(C#N)cc1 + [CH]=CC(F)F; 89.2
C-H: N#Cc1ccc([CH]C=CC(F)F)cc1 + [H]; 82.1

NC(=O)C=CCC(F)(F)F

C-F: NC(=O)C=CC[C](F)F + [F]; 127.7
N-H: [NH]C(=O)C=CCC(F)(F)F + [H]; 111.6
C-H: NC(=O)[C]=CCC(F)(F)F + [H]; 110.0
C-H: NC(=O)C=[C]CC(F)(F)F + [H]; 109.1
C-C: [CH]=CC(N)=O + [CH2]C(F)(F)F; 103.4
C-C: N[C]=O + [CH]=CCC(F)(F)F; 99.3
C-N: [NH2] + O=[C]C=CCC(F)(F)F; 98.5
C-H: NC(=O)C=C[CH]C(F)(F)F + [H]; 87.2
C-C: [CH2]C=CC(N)=O + F[C](F)F; 83.6

NC(=O)C=CCCc1ccccc1

C-H: NC(=O)C=CCCc1[c]cccc1 + [H]; 112.9
C-H: NC(=O)C=CCCc1cc[c]cc1 + [H]; 112.8
C-H: NC(=O)C=CCCc1c[c]ccc1 + [H]; 112.6
N-H: [NH]C(=O)C=CCCc1ccccc1 + [H]; 111.4
C-H: NC(=O)[C]=CCCc1ccccc1 + [H]; 109.2
C-H: NC(=O)C=[C]CCc1ccccc1 + [H]; 107.3
C-C: [CH2]CC=CC(N)=O + [c]1ccccc1; 103.5
C-C: [CH]=CC(N)=O + [CH2]Cc1ccccc1; 102.5
C-C: N[C]=O + [CH]=CCCc1ccccc1; 100.3
C-N: [NH2] + O=[C]C=CCCc1ccccc1; 98.0
C-H: NC(=O)C=CC[CH]c1ccccc1 + [H]; 88.0
C-H: NC(=O)C=C[CH]Cc1ccccc1 + [H]; 84.6
C-C: [CH2]C=CC(N)=O + [CH2]c1ccccc1; 61.7

NC(=O)C=CC[SiH3]

N-H: [NH]C(=O)C=CC[SiH3] + [H]; 111.4
C-H: NC(=O)[C]=CC[SiH3] + [H]; 110.0
C-H: NC(=O)C=[C]C[SiH3] + [H]; 106.9
C-C: N[C]=O + [CH]=CC[SiH3]; 100.4
C-C: [CH]=CC(N)=O + [CH2][SiH3]; 100.0
C-N: [NH2] + O=[C]C=CC[SiH3]; 97.5
Si-H: NC(=O)C=CC[SiH2] + [H]; 92.3
C-Si: [CH2]C=CC(N)=O + [SiH3]; 70.9

NC(=O)C=CCc1cccs1

C-H: NC(=O)C=CCc1cc[c]s1 + [H]; 117.6
C-H: NC(=O)C=CCc1[c]ccs1 + [H]; 115.5
C-H: NC(=O)C=CCc1c[c]cs1 + [H]; 115.4
N-H: [NH]C(=O)C=CCc1cccs1 + [H]; 111.7
C-H: NC(=O)[C]=CCc1cccs1 + [H]; 110.6
C-H: NC(=O)C=[C]Cc1cccs1 + [H]; 109.2
C-C: N[C]=O + [CH]=CCc1cccs1; 100.5
C-N: [NH2] + O=[C]C=CCc1cccs1; 98.2
C-C: [CH2]C=CC(N)=O + [c]1cccs1; 91.9
C-C: [CH]=CC(N)=O + [CH2]c1cccs1; 87.1
C-H: NC(=O)C=C[CH]c1cccs1 + [H]; 75.1